Calculated electron affinities of radicals (gas phase, 298.15 K, machine-learned potential, ±0.4 kcal/mol)

radical: anion | electron affinity (kcal/mol)
CCC([NH])CC(C)(C)C: CCC([NH-])CC(C)(C)C | 22.2
CCC([NH])CC(C)C: CCC([NH-])CC(C)C | 23.4
CCC([NH])CC#N: CCC([NH-])CC#N | 34.7
CCC(N)[CH]C#N: CCC(N)[CH-]C#N | 38.1